**Electron affinities of radicals, calculated (isolated molecules, 298.15 K, ±2 kJ/mol)**

| radical | anion | electron affinity (kJ/mol) |
| --- | --- | --- |
| C[C](C=O)c1ccc(C#N)cc1 | C[C-](C=O)c1ccc(C#N)cc1 | 254.2 |